Computed electron affinities of radicals (gas phase, 298.15 K, from a machine-learned potential, ±1.8 kJ/mol):

radical,anion,electron affinity (kJ/mol)
[S]c1csc(S)n1,[S-]c1csc(S)n1,240
[S]c1nc(S)cs1,[S-]c1nc(S)cs1,276